Conformers of COC(=O)C[C@H](N)CC(F)(F)F (calculated, gas phase, atoms numbered as in the SMILES, hydrogens last, ±0.4 kJ/mol)

conformer,shape,energy above the lowest (kJ/mol)
1,C1-O2-C3-O4 0°; O2-C3-C5-C6 180°; C3-C5-C6-N7 -64°; C5-C6-N7-H19 -176°; C5-C6-C8-C9 -165°; hydrogen bond N7-H···O4 2.27 Å,0.0
2,C1-O2-C3-O4 0°; O2-C3-C5-C6 171°; C3-C5-C6-N7 67°; C5-C6-N7-H19 172°; C5-C6-C8-C9 -57°,2.0
3,C1-O2-C3-O4 1°; O2-C3-C5-C6 -180°; C3-C5-C6-N7 -64°; C5-C6-N7-H19 66°; C5-C6-C8-C9 -69°; hydrogen bond N7-H···O4 2.25 Å,2.8
4,C1-O2-C3-O4 0°; O2-C3-C5-C6 168°; C3-C5-C6-N7 65°; C5-C6-N7-H19 63°; C5-C6-C8-C9 -54°,3.0